Enthalpies of homolysis, calculated (gas phase, 298.15 K, from a machine-learned potential, ±0.02 eV)

**Cc1nccc(C#N)n1**

bond: radicals formed | enthalpy of homolysis (eV)
C-C: [CH3] (methyl radical) + N#Cc1ccn[c]n1 | 4.520
C-C: Cc1n[c]ccn1 + [C]#N | 5.348
C-H: [CH2]c1nccc(C#N)n1 + [H] (hydrogen atom) | 4.018
C-H: Cc1n[c]cc(C#N)n1 + [H] (hydrogen atom) | 4.637
C-H: Cc1nc[c]c(C#N)n1 + [H] (hydrogen atom) | 5.033

**Cc1nccc(C(C)C)n1**

C-C: [CH3] (methyl radical) + CC(C)c1ccn[c]n1 | 4.430
C-C: Cc1n[c]ccn1 + C[CH]C (isopropyl radical) | 4.236
C-C: C[CH]c1ccnc(C)n1 + [CH3] (methyl radical) | 3.369
C-H: [CH2]c1nccc(C(C)C)n1 + [H] (hydrogen atom) | 4.015
C-H: Cc1n[c]cc(C(C)C)n1 + [H] (hydrogen atom) | 4.600
C-H: Cc1nc[c]c(C(C)C)n1 + [H] (hydrogen atom) | 4.956
C-H: C[C](C)c1ccnc(C)n1 + [H] (hydrogen atom) | 3.757
C-H: [CH2]C(C)c1ccnc(C)n1 + [H] (hydrogen atom) | 4.433

**Cc1nccc(C2CC2)n1**

C-C: [CH3] (methyl radical) + [c]1nccc(C2CC2)n1 | 4.426
C-C: Cc1n[c]ccn1 + [CH]1CC1 | 4.809
C-H: [CH2]c1nccc(C2CC2)n1 + [H] (hydrogen atom) | 4.016
C-H: Cc1n[c]cc(C2CC2)n1 + [H] (hydrogen atom) | 4.607
C-H: Cc1nc[c]c(C2CC2)n1 + [H] (hydrogen atom) | 4.961
C-H: Cc1nccc([C]2CC2)n1 + [H] (hydrogen atom) | 4.445
C-H: Cc1nccc(C2[CH]C2)n1 + [H] (hydrogen atom) | 4.731

**Cc1nccc(N(C)C)n1**

C-C: [CH3] (methyl radical) + CN(C)c1ccn[c]n1 | 4.394
C-N: Cc1n[c]ccn1 + C[N]C | 4.264
C-N: C[N]c1ccnc(C)n1 + [CH3] (methyl radical) | 3.406
C-H: [CH2]c1nccc(N(C)C)n1 + [H] (hydrogen atom) | 4.034
C-H: Cc1n[c]cc(N(C)C)n1 + [H] (hydrogen atom) | 4.620
C-H: Cc1nc[c]c(N(C)C)n1 + [H] (hydrogen atom) | 4.883
C-H: [CH2]N(C)c1ccnc(C)n1 + [H] (hydrogen atom) | 3.951